**Geometry and vibrations of FN1CCC(Br)CC1, C5H9BrFN (computed, gas phase, Å, at the energy minimum)**

Harmonic vibrations (cm^-1): 95, 196, 239, 242, 267, 356, 412, 454, 488, 541, 740, 813, 822, 896, 945, 954, 1015, 1036, 1051, 1125, 1129, 1164, 1199, 1231, 1290, 1297, 1302, 1329, 1359, 1380, 1391, 1395, 1482, 1497, 1508, 1528, 2995, 2998, 3064, 3064, 3089, 3119, 3121, 3122, 3125
Zero-point energy: 370.0 kJ/mol
Entropy at 298.15 K (vibrations below 60 cm^-1 counted as 60): 368.4 J/(mol K)
Rotational constants (GHz): 4.560, 0.591, 0.540

17
C5H9BrFN
F 2.7162 -0.5357 -0.3602
N 1.5028 0.0833 0.0899
C 0.8194 0.4628 -1.1391
C -0.5220 1.0795 -0.7578
C -1.3344 0.0707 0.0311
Br -3.0182 0.8671 0.6079
C -0.5562 -0.4327 1.2311
C 0.7857 -0.9887 0.7669
H 0.6789 -0.4126 -1.7851
H 1.4432 1.1856 -1.6591
H -0.3560 1.9678 -0.1476
H -1.0540 1.3830 -1.6576
H -1.6318 -0.7607 -0.6060
H -1.1129 -1.2090 1.7530
H -0.3904 0.3901 1.9270
H 1.3859 -1.3095 1.6145
H 0.6439 -1.8410 0.0911